**Geometry (computed, isolated molecules, Å, at the energy minimum)**

20
C8H9NO2
H 2.354 -1.632 1.281
O -2.053 1.096 1.524
O 0.707 0.393 0.582
H -3.620 0.511 0.300
C 0.919 -0.488 -1.461
H -2.358 -0.715 0.548
C 3.390 -1.853 -0.517
H -3.464 -0.299 1.875
H -0.947 0.519 -2.231
C -0.255 0.333 -1.428
C 2.651 -1.019 0.428
N 3.962 -2.510 -1.275
H 1.312 -1.056 -2.285
C -0.340 0.844 -0.174
H 3.315 -0.241 0.806
C -1.318 1.735 0.501
C -2.915 0.094 1.026
H -0.803 2.564 0.983
C 1.452 -0.413 -0.218
H -1.990 2.138 -0.265

Structure: COCc1ccc(CC#N)o1